**Reaction thermochemistry (calculated, gas phase, 298.15 K, ±3 kJ/mol)**

reaction                                                         type                                ΔH (kJ/mol)
FC(F)C1C=CCCC1 + ClCl → FC(F)C1C=CCC(Cl)C1 + Cl                  chlorination of a saturated carbon  -130.4
FC(F)C1C=CCCC1C(F)(F)F + ClCl → FC(F)C1C=CCC(Cl)C1C(F)(F)F + Cl  chlorination of a saturated carbon  -118.2